Computed positions (Å) and forces (eV/Å, ±0.009), one bond to hydrogen stretched or pressed. Atoms in the order of the SMILES, hydrogens last

molecule,bond,relaxed length (Å),length (Å),"force on H, away from its neighbour (eV/Å)",energy above the relaxed shape (eV)
C=C[C@H](S/C=C/CCl)[C@H]1CO1,C9–H20,1.085,0.954,6.524,0.374
C=C[C@H](N/C=C\OC(F)(F)F)OC(C)=O,C1–H16,1.079,1.186,-2.836,0.169
O=C(S)/C=C/[C@H](O)CCO,C9–H19,1.093,0.962,6.207,0.356
Cc1ccc([C@H]2C[C@@H]2C(=O)O)cc1,O11–H23,0.965,1.157,-5.061,0.600
C#C[C@H]1CC[C@@H]1CCO,O9–H21,0.962,1.155,-4.996,0.605
CN(C)[C@H]1CC[C@H]1C=O,C3–H14,1.088,1.195,-2.660,0.159

C=C[C@H](S/C=C/CCl)[C@H]1CO1

atom,x (Å),y (Å),z (Å),Fx (eV/Å),Fy (eV/Å),Fz (eV/Å)
C1,0.569,-1.710,2.016,0.014,0.016,0.003
C2,-0.635,-1.498,1.487,-0.016,0.002,-0.002
C3,-1.186,-0.152,1.125,-0.082,0.015,0.046
S4,-1.712,-0.108,-0.626,0.011,-0.002,0.000
C5,-0.187,-0.440,-1.416,-0.036,-0.003,0.019
C6,0.128,0.059,-2.614,0.006,0.023,-0.034
C7,1.366,-0.340,-3.331,-0.007,-0.003,-0.010
Cl8,2.433,1.083,-3.595,0.002,0.002,0.004
C9,-0.259,0.995,1.408,-5.509,0.007,3.078
C10,-0.773,2.277,1.872,-0.006,-0.066,0.056
O11,-0.132,1.371,2.781,-0.022,0.070,0.075
H12,0.893,-2.712,2.255,0.007,-0.001,-0.002
H13,1.245,-0.899,2.249,-0.009,-0.008,0.000
H14,-1.294,-2.334,1.285,0.005,0.005,-0.001
H15,-2.121,0.012,1.664,-0.021,-0.017,0.003
H16,0.471,-1.137,-0.909,0.013,-0.010,0.010
H17,-0.522,0.773,-3.105,0.003,-0.004,0.005
H18,1.158,-0.736,-4.321,0.000,0.005,-0.001
H19,1.941,-1.066,-2.764,0.009,-0.008,0.010
H20,0.564,0.989,0.925,5.650,-0.025,-3.262
H21,-1.838,2.394,2.020,-0.019,0.000,0.005
H22,-0.217,3.181,1.663,0.007,0.006,-0.001

C=C[C@H](N/C=C\OC(F)(F)F)OC(C)=O

atom,x (Å),y (Å),z (Å),Fx (eV/Å),Fy (eV/Å),Fz (eV/Å)
C1,2.284,-1.247,2.314,0.119,-1.976,-1.691
C2,1.804,-0.063,1.943,-0.006,-0.124,-0.110
C3,1.281,0.270,0.580,0.015,-0.041,-0.004
N4,-0.064,0.730,0.681,-0.047,-0.010,-0.003
C5,-0.656,1.339,-0.417,-0.024,0.003,0.008
C6,-1.964,1.333,-0.665,0.037,0.006,-0.009
O7,-2.793,0.560,0.158,-0.031,0.005,0.013
C8,-3.931,1.157,0.552,0.028,-0.001,-0.022
F9,-4.614,0.292,1.279,-0.009,-0.003,0.008
F10,-4.689,1.532,-0.482,0.002,-0.002,0.013
F11,-3.709,2.246,1.287,-0.003,-0.002,-0.005
O12,1.391,-0.913,-0.247,-0.024,0.022,-0.034
C13,1.663,-0.715,-1.554,0.008,0.056,0.004
C14,1.668,-2.016,-2.296,-0.007,-0.014,0.017
O15,1.863,0.367,-2.044,-0.005,-0.037,0.010
H16,2.341,-2.157,1.555,-0.136,2.176,1.813
H17,2.636,-1.402,3.323,0.022,-0.086,-0.012
H18,1.751,0.758,2.645,0.014,-0.006,0.030
H19,1.876,1.051,0.110,0.008,0.020,-0.006
H20,-0.675,0.112,1.194,0.022,0.015,-0.008
H21,0.008,1.859,-1.090,0.002,0.001,-0.005
H22,-2.434,1.834,-1.494,0.006,-0.006,0.009
H23,0.660,-2.428,-2.295,0.001,-0.002,0.000
H24,2.318,-2.730,-1.796,0.001,0.000,0.003
H25,1.997,-1.851,-3.315,0.005,0.007,-0.019

O=C(S)/C=C/[C@H](O)CCO

atom,x (Å),y (Å),z (Å),Fx (eV/Å),Fy (eV/Å),Fz (eV/Å)
O1,2.200,-2.389,-0.969,0.002,0.003,-0.007
C2,1.830,-1.452,-1.633,-0.016,0.006,0.021
S3,2.729,-0.867,-3.062,-0.008,0.019,-0.010
C4,0.611,-0.654,-1.375,0.030,-0.004,-0.009
C5,-0.192,-0.970,-0.359,-0.007,-0.030,0.024
C6,-1.443,-0.224,-0.001,-0.002,0.034,-0.010
O7,-1.712,0.845,-0.881,-0.025,-0.040,-0.011
C8,-1.407,0.226,1.464,-0.142,0.051,0.041
C9,-0.221,1.103,1.805,-5.039,2.769,1.226
O10,-0.301,2.287,1.008,-0.004,0.151,-0.055
H11,3.694,-1.783,-2.940,0.009,-0.015,0.001
H12,0.383,0.176,-2.031,-0.003,-0.002,-0.002
H13,0.070,-1.824,0.259,0.002,0.014,-0.011
H14,-2.279,-0.922,-0.110,0.009,0.002,0.002
H15,-1.233,1.610,-0.544,0.021,0.026,0.016
H16,-1.376,-0.655,2.107,-0.003,-0.005,0.002
H17,-2.332,0.763,1.679,0.010,-0.033,-0.009
H18,-0.242,1.362,2.866,-0.110,0.045,0.033
H19,0.601,0.638,1.621,5.309,-2.972,-1.229
H20,0.506,2.793,1.121,-0.034,-0.018,-0.012

Cc1ccc([C@H]2C[C@@H]2C(=O)O)cc1

atom,x (Å),y (Å),z (Å),Fx (eV/Å),Fy (eV/Å),Fz (eV/Å)
C1,-3.412,-1.543,2.020,-0.009,0.046,0.014
C2,-2.250,-0.874,1.341,-0.016,0.002,0.007
C3,-1.809,-1.303,0.090,0.018,0.004,-0.019
C4,-0.754,-0.668,-0.554,-0.003,0.009,0.010
C5,-0.107,0.416,0.038,-0.021,-0.027,0.005
C6,1.006,1.114,-0.662,0.014,0.012,-0.039
C7,2.322,1.314,0.004,0.033,0.021,0.023
C8,2.204,0.304,-1.116,-0.012,-0.083,0.015
C9,2.798,0.674,-2.413,0.207,-0.043,-0.430
O10,2.897,1.796,-2.840,-0.031,0.158,0.034
O11,3.223,-0.406,-3.103,1.801,1.510,-4.024
C12,-0.541,0.843,1.291,0.003,0.011,0.007
C13,-1.598,0.207,1.932,-0.008,-0.010,0.007
H14,-3.475,-2.594,1.746,0.001,-0.026,-0.004
H15,-4.352,-1.069,1.733,0.016,-0.009,0.006
H16,-3.327,-1.476,3.104,0.002,-0.002,-0.013
H17,-2.292,-2.148,-0.384,-0.007,-0.006,0.003
H18,-0.421,-1.021,-1.521,-0.002,-0.001,-0.005
H19,0.724,1.893,-1.360,-0.004,-0.006,0.001
H20,2.450,0.909,0.996,0.002,-0.002,-0.008
H21,2.873,2.213,-0.228,-0.016,-0.013,0.004
H22,2.221,-0.744,-0.862,-0.001,0.008,0.011
H23,3.660,0.002,-4.093,-1.972,-1.551,4.403
H24,-0.045,1.678,1.768,0.002,-0.003,-0.004
H25,-1.917,0.552,2.907,0.002,-0.001,-0.003

C#C[C@H]1CC[C@@H]1CCO

atom,x (Å),y (Å),z (Å),Fx (eV/Å),Fy (eV/Å),Fz (eV/Å)
C1,-2.374,-1.181,1.493,-0.085,0.012,0.036
C2,-1.265,-1.134,1.018,0.099,0.004,-0.035
C3,0.051,-1.013,0.419,0.048,-0.003,-0.002
C4,0.538,-2.088,-0.582,-0.009,-0.023,-0.024
C5,1.223,-0.956,-1.377,-0.005,-0.001,0.044
C6,0.258,0.046,-0.705,0.038,0.010,0.020
C7,0.756,1.428,-0.346,-0.020,0.011,0.004
C8,-0.264,2.283,0.391,-0.147,-0.178,-0.033
O9,-0.537,1.821,1.702,-2.952,-3.862,-0.094
H10,-3.345,-1.245,1.918,-0.005,0.001,0.001
H11,0.800,-0.856,1.198,-0.027,0.002,-0.007
H12,1.152,-2.893,-0.187,-0.013,0.011,-0.005
H13,-0.305,-2.506,-1.131,0.017,0.000,0.007
H14,1.220,-1.016,-2.461,-0.004,-0.004,-0.016
H15,2.243,-0.793,-1.027,-0.008,-0.002,-0.010
H16,-0.663,0.110,-1.289,-0.024,0.007,-0.011
H17,1.655,1.345,0.270,0.003,-0.002,0.003
H18,1.041,1.948,-1.265,0.010,0.000,-0.025
H19,0.124,3.294,0.508,0.029,0.031,0.035
H20,-1.186,2.352,-0.195,0.026,0.019,-0.044
H21,-1.232,0.901,1.639,3.032,3.969,0.156

CN(C)[C@H]1CC[C@H]1C=O

atom,x (Å),y (Å),z (Å),Fx (eV/Å),Fy (eV/Å),Fz (eV/Å)
C1,-1.455,1.085,1.205,-0.011,0.026,-0.028
N2,-0.113,0.586,0.962,0.147,-0.012,-0.023
C3,0.868,1.568,1.391,2.130,-0.879,-0.371
C4,0.062,0.284,-0.440,0.014,0.023,-0.014
C5,1.411,-0.293,-0.902,-0.042,0.004,-0.012
C6,0.632,-1.214,-1.867,0.015,-0.019,-0.009
C7,-0.619,-1.002,-0.996,-0.010,-0.010,0.016
C8,-0.768,-2.039,0.085,-0.001,-0.012,0.006
O9,-0.044,-2.996,0.216,-0.003,0.006,-0.002
H10,-1.585,1.283,2.267,-0.009,-0.001,0.030
H11,-1.659,2.013,0.649,0.002,-0.014,0.014
H12,-2.193,0.341,0.903,0.022,0.016,0.003
H13,0.740,1.765,2.454,0.083,-0.038,-0.002
H14,1.972,1.145,1.214,-2.447,0.960,0.409
H15,0.767,2.521,0.847,0.093,-0.047,-0.019
H16,-0.215,1.143,-1.075,-0.002,-0.009,0.007
H17,1.863,-0.874,-0.100,0.009,-0.012,0.010
H18,2.138,0.399,-1.318,0.012,0.000,-0.006
H19,0.978,-2.239,-1.958,-0.006,0.010,0.004
H20,0.510,-0.768,-2.851,0.000,0.003,-0.001
H21,-1.583,-0.864,-1.486,-0.002,0.000,-0.005
H22,-1.608,-1.882,0.783,0.006,0.004,-0.005